Heats of reaction (calculated, isolated molecules, 298.15 K, machine-learned potential, ±3 kJ/mol):

reaction: type, ΔH (kJ/mol)
C=Cc1cc(NC=O)no1 + CC -> C=Cc1cc(NC(C)=O)no1 + C: reverse of the exchange of groups with methane, -38.3
CCc1cc(NC(C)=O)no1 -> C=Cc1cc(NC(C)=O)no1 + [H][H]: reverse of the hydrogenation of the C=C bond, 120.4
CC(BCC(F)F)CBr -> C=C(C)BCC(F)F + Br: reverse of the addition of hydrogen bromide to the C=C bond, 49.3
CC1(BCC(F)F)CC=CCC1 -> C=C(C)BCC(F)F + C=CC=C: reverse of the Diels-Alder reaction with 1,3-butadiene, 136.7
OCC1CCN(S)CC1 -> O=CC1CCN(S)CC1 + [H][H]: reverse of the hydrogenation of the C=O bond, 73.1
ON=CC1CCN(S)CC1 + O -> O=CC1CCN(S)CC1 + NO: reverse of the oxime formation, 54.2
N#Cc1cccc2ccc(S)c([N+](=O)[O-])c12 + O -> N#Cc1cccc2ccc(S)cc12 + O[N+](=O)[O-]: reverse of the nitration of the aromatic ring with nitric acid, 78.4
NC(=O)c1cccc2ccc(S)cc12 -> N#Cc1cccc2ccc(S)cc12 + O: reverse of the addition of water to the C≡N bond, 64.2